Computed geometry and vibrations (gas phase, Å, at the energy minimum):

C/C=C/C=C\C=C/c1ccc(C#N)cc1, C14H13N

28
C/C=C/C=C\C=C/c1ccc(C#N)cc1 C14H13N
C 5.221 -0.095 -2.693
C 1.065 0.044 -1.896
H 1.520 -1.262 -0.250
C 1.925 -0.697 -1.078
C 3.287 -0.746 -1.335
H -5.038 -0.485 2.710
C -3.056 -0.057 3.400
C -4.504 -0.324 3.645
C 1.607 0.708 -3.004
H -0.990 0.139 -2.565
H -2.104 0.209 -0.519
H 3.376 1.199 -4.117
C -1.023 0.185 -0.481
C -1.069 0.240 2.002
C 3.813 -0.053 -2.427
H -4.637 -1.206 4.274
H 3.944 -1.325 -0.703
H -0.497 0.394 2.911
H 0.655 0.502 0.856
H -4.970 0.511 4.168
H 0.951 1.268 -3.656
N 6.359 -0.125 -2.908
H -2.434 0.124 4.271
C -0.409 0.306 0.825
C 2.966 0.672 -3.267
C -2.481 -0.025 2.189
H -3.096 -0.214 1.316
C -0.383 0.115 -1.667

Frequencies (harmonic, cm-1): 24, 35, 77, 89, 100, 129, 144, 199, 214, 225, 255, 267, 370, 398, 411, 428, 471, 529, 543, 569, 570, 652, 684, 714, 762, 772, 798, 829, 846, 858, 875, 938, 967, 980, 992, 995, 1017, 1028, 1039, 1064, 1109, 1130, 1168, 1196, 1214, 1226, 1244, 1276, 1308, 1318, 1336, 1343, 1403, 1418, 1434, 1477, 1488, 1500, 1544, 1595, 1618, 1656, 1668, 1697, 2278, 3031, 3091, 3120, 3142, 3150, 3155, 3164, 3179, 3186, 3186, 3198, 3209, 3212
Zero-point energy: 142.3 kcal/mol
Entropy at 298.15 K (vibrations below 60 cm^-1 counted as 60): 502.8 J/(mol K)
Rotational constants (GHz): 2.196, 0.182, 0.171

C/C=C/C=C/C=C\c1ccc(Cl)cc1, C13H13Cl

27
C/C=C/C=C/C=C\c1ccc(Cl)cc1 C13H13Cl
H -1.942 2.098 -0.570
C 1.245 1.365 -1.720
H 1.168 1.716 -3.837
H 3.391 0.733 -4.296
C -1.935 -1.164 1.905
H -1.095 -1.841 1.782
H -2.780 0.709 1.212
H -3.803 -3.297 3.426
C -1.024 1.524 -0.628
C -2.900 -1.466 2.786
C -0.975 0.339 0.199
H 1.691 0.945 0.339
C 3.762 0.272 -2.237
C -1.941 0.030 1.088
C 1.760 1.323 -3.021
H 3.906 -0.048 -0.124
H -0.322 2.811 -2.108
H -2.951 -2.438 4.693
C -2.919 -2.694 3.633
H -3.733 -0.777 2.894
C 2.041 0.873 -0.681
H -0.143 -0.344 0.076
C 3.006 0.773 -3.288
C -0.081 1.953 -1.491
Cl 5.319 -0.414 -2.557
C 3.293 0.325 -0.932
H -2.037 -3.307 3.455

Frequencies (harmonic, cm-1): 28, 42, 79, 90, 104, 149, 179, 204, 253, 262, 282, 310, 343, 380, 418, 443, 473, 517, 543, 620, 640, 702, 745, 765, 802, 818, 845, 864, 892, 940, 955, 970, 987, 988, 1026, 1034, 1063, 1089, 1116, 1121, 1123, 1185, 1198, 1213, 1237, 1270, 1308, 1324, 1329, 1335, 1340, 1417, 1425, 1451, 1488, 1499, 1529, 1605, 1630, 1645, 1673, 1699, 3031, 3091, 3119, 3136, 3139, 3144, 3146, 3164, 3169, 3182, 3195, 3212, 3213
Zero-point energy: 137.2 kcal/mol
Entropy at 298.15 K (vibrations below 60 cm^-1 counted as 60): 494.6 J/(mol K)
Rotational constants (GHz): 1.142, 0.201, 0.175

C/C=C/C=C\C=C/c1ccc(Cl)cc1, C13H13Cl

27
C/C=C/C=C\C=C/c1ccc(Cl)cc1 C13H13Cl
C -1.895 1.194 0.808
C -0.400 0.083 -0.904
H -2.977 2.862 -0.001
H 0.817 0.411 0.860
C -3.023 2.890 2.135
Cl -3.067 2.884 4.836
C 3.185 -2.196 -2.000
C 3.397 -2.984 -3.250
C 2.049 -1.553 -1.691
H 3.640 -4.022 -3.021
C -1.548 0.681 -0.524
H -0.983 -0.386 1.945
H 4.013 -2.146 -1.300
C 1.883 -0.797 -0.466
C -1.885 1.061 3.232
C -2.664 2.359 0.905
H 2.507 -2.970 -3.877
H -2.305 0.832 -1.284
H -3.607 3.795 2.202
C -1.528 0.546 1.992
H -0.347 -0.244 -1.935
C -2.623 2.236 3.293
C 0.789 -0.094 -0.096
H 4.230 -2.583 -3.828
H 1.218 -1.606 -2.385
H -1.606 0.554 4.143
H 2.729 -0.808 0.211

Frequencies (harmonic, cm-1): 24, 35, 78, 93, 99, 139, 184, 210, 223, 260, 276, 318, 375, 389, 418, 467, 477, 550, 556, 639, 652, 704, 757, 761, 796, 815, 842, 849, 865, 938, 966, 970, 988, 991, 1016, 1027, 1034, 1064, 1108, 1120, 1123, 1168, 1198, 1213, 1243, 1275, 1306, 1313, 1332, 1339, 1403, 1417, 1427, 1477, 1488, 1500, 1529, 1603, 1620, 1644, 1670, 1697, 3031, 3091, 3118, 3141, 3149, 3153, 3162, 3178, 3181, 3185, 3197, 3212, 3214
Zero-point energy: 137.3 kcal/mol
Entropy at 298.15 K (vibrations below 60 cm^-1 counted as 60): 492.6 J/(mol K)
Rotational constants (GHz): 2.234, 0.173, 0.163

C/C=C/C=C/C=C\c1ccco1, C11H12O

24
C/C=C/C=C/C=C\c1ccco1 C11H12O
C -1.788 -0.725 -3.373
H 0.235 -1.629 3.251
H -0.895 -2.192 1.286
H 1.815 -0.068 4.766
H 2.526 2.875 1.687
C 0.336 -0.956 2.409
C -1.097 -0.286 -2.311
H 0.213 0.379 -0.048
C -0.344 -0.545 0.024
C 2.239 2.055 2.319
C 1.831 0.503 3.854
H -1.599 -1.912 -0.968
H -2.341 -1.655 -3.281
C 2.522 1.726 3.603
H -0.539 0.642 -2.387
C -1.857 -0.020 -4.687
C 1.176 0.176 2.701
H -2.887 0.234 -4.941
C -1.042 -0.983 -1.045
H -1.479 -0.652 -5.492
C -0.317 -1.275 1.270
O 1.423 1.128 1.752
H -1.273 0.898 -4.670
H 3.142 2.283 4.281

Frequencies (harmonic, cm-1): 42, 57, 74, 102, 147, 175, 204, 249, 251, 294, 328, 455, 490, 499, 604, 623, 677, 744, 765, 770, 801, 825, 879, 891, 900, 938, 943, 954, 984, 1026, 1032, 1063, 1085, 1106, 1115, 1180, 1189, 1226, 1241, 1270, 1309, 1328, 1333, 1341, 1417, 1429, 1434, 1488, 1498, 1527, 1588, 1649, 1667, 1699, 3030, 3089, 3117, 3135, 3139, 3146, 3150, 3181, 3202, 3258, 3269, 3292
Zero-point energy: 124.3 kcal/mol
Entropy at 298.15 K (vibrations below 60 cm^-1 counted as 60): 454.3 J/(mol K)
Rotational constants (GHz): 2.633, 0.319, 0.285